Calculated positions (nm), relaxed molecules. Atoms in the order of the SMILES, hydrogens last

21
C8H11NO
C -0.0905 0.1764 0.0371
C -0.0898 0.0363 -0.0234
C -0.1827 0.0296 -0.1439
C 0.0513 -0.0068 -0.0585
C 0.0794 -0.0480 -0.1802
O 0.1050 -0.0833 -0.2882
C 0.1608 -0.0091 0.0450
C 0.1260 -0.0967 0.1662
C 0.1014 -0.2356 0.1279
N 0.0825 -0.3449 0.0955
H -0.0268 0.1834 0.1252
H -0.1916 0.2040 0.0671
H -0.0552 0.2493 -0.0359
H -0.1281 -0.0336 0.0518
H -0.2837 0.0586 -0.1154
H -0.1868 -0.0710 -0.1856
H -0.1491 0.0979 -0.2222
H 0.1802 0.0918 0.0819
H 0.2536 -0.0450 0.0006
H 0.2072 -0.0945 0.2389
H 0.0369 -0.0589 0.2162

Bonds of each atom but hydrogen, with their lengths:
C1: C2 0.1526, H11 0.1089, H12 0.1090, H13 0.1090
C2: C1 0.1526, C3 0.1523, C4 0.1517, H14 0.1096
C3: C2 0.1523, H15 0.1089, H16 0.1090, H17 0.1092
C4: C2 0.1517, C5 0.1315, C7 0.1507
C5: C4 0.1315, O6 0.1165
O6: C5 0.1165
C7: C4 0.1507, C8 0.1535, H18 0.1092, H19 0.1090
C8: C7 0.1535, C9 0.1462, H20 0.1090, H21 0.1089
C9: C8 0.1462, N10 0.1156
N10: C9 0.1156

Double bonds: C4=C5, C5=O6
Triple bond: C9#N10

SMILES: CC(C)C(=C=O)CCC#N

26
C9H14O3
C 0.1983 -0.2046 0.0262
C 0.1397 -0.1937 -0.0927
C 0.0387 -0.0884 -0.1273
O 0.0154 0.0032 -0.0213
C 0.1101 0.1002 -0.0068
C 0.1088 0.1854 0.0956
C 0.0065 0.1845 0.2049
O -0.0820 0.2954 0.1981
C -0.1694 0.2862 0.0878
C -0.0973 -0.1447 -0.1613
C -0.1460 -0.2692 -0.1030
O -0.0979 -0.2646 -0.2382
H 0.2710 -0.2824 0.0449
H 0.1757 -0.1363 0.1067
H 0.1628 -0.2629 -0.1726
H 0.0745 -0.0328 -0.2150
H 0.1857 0.1036 -0.0844
H 0.1852 0.2619 0.0975
H 0.0551 0.1926 0.3020
H -0.0505 0.0912 0.2020
H -0.2359 0.3720 0.0926
H -0.1150 0.2879 -0.0071
H -0.2285 0.1941 0.0923
H -0.1697 -0.0703 -0.1926
H -0.2526 -0.2846 -0.0936
H -0.0825 -0.3235 -0.0344

Bonds of each atom but hydrogen, with their lengths:
C1: C2 0.1330, H13 0.1081, H14 0.1080
C2: C1 0.1330, C3 0.1500, H15 0.1082
C3: C2 0.1500, O4 0.1420, C10 0.1511, H16 0.1098
O4: C3 0.1420, C5 0.1363
C5: O4 0.1363, C6 0.1332, H17 0.1084
C6: C5 0.1332, C7 0.1497, H18 0.1081
C7: C6 0.1497, O8 0.1420, H19 0.1089, H20 0.1094
O8: C7 0.1420, C9 0.1410
C9: O8 0.1410, H21 0.1087, H22 0.1094, H23 0.1095
C10: C3 0.1511, C11 0.1458, O12 0.1424, H24 0.1084
C11: C10 0.1458, O12 0.1436, H25 0.1081, H26 0.1081
O12: C10 0.1424, C11 0.1436

Double bonds: C1=C2, C5=C6

SMILES: C=C[C@H](O/C=C\COC)[C@@H]1CO1

25
C8H13NO3
O 0.1275 0.2016 0.1955
N 0.1487 0.0829 0.1883
C 0.0325 0.0048 0.1376
C 0.0157 -0.1132 0.2318
C -0.1124 -0.1879 0.2067
O -0.2007 -0.1540 0.1323
O -0.1184 -0.3004 0.2806
C 0.0675 -0.0384 -0.0046
C 0.0626 0.0756 -0.1037
C -0.0743 0.1412 -0.1334
C -0.0316 0.1520 -0.2815
C 0.0735 0.0422 -0.2543
H -0.0557 0.0689 0.1381
H 0.0137 -0.0803 0.3358
H 0.0993 -0.1828 0.2232
H -0.2036 -0.3414 0.2607
H 0.1666 -0.0848 -0.0039
H -0.0044 -0.1148 -0.0348
H 0.1355 0.1528 -0.0781
H -0.1547 0.0686 -0.1205
H -0.0999 0.2326 -0.0805
H 0.0160 0.2479 -0.3018
H -0.1067 0.1328 -0.3577
H 0.1709 0.0508 -0.3017
H 0.0325 -0.0569 -0.2742

Bonds of each atom but hydrogen, with their lengths:
O1: N2 0.1208
N2: O1 0.1208, C3 0.1489
C3: N2 0.1489, C4 0.1519, C8 0.1527, H13 0.1090
C4: C3 0.1519, C5 0.1504, H14 0.1091, H15 0.1091
C5: C4 0.1504, O6 0.1203, O7 0.1347
O6: C5 0.1203
O7: C5 0.1347, H16 0.0966
C8: C3 0.1527, C9 0.1511, H17 0.1094, H18 0.1092
C9: C8 0.1511, C10 0.1547, C12 0.1546, H19 0.1092
C10: C9 0.1547, C11 0.1545, H20 0.1091, H21 0.1087
C11: C10 0.1545, C12 0.1544, H22 0.1090, H23 0.1087
C12: C9 0.1546, C11 0.1544, H24 0.1087, H25 0.1091

Double bonds: O1=N2, C5=O6

SMILES: O=N[C@H](CC(=O)O)CC1CCC1

16
C5H6O4S
C 0.1259 -0.0621 0.2062
S 0.1434 0.0634 0.0834
O 0.1116 0.1884 0.1449
O 0.2675 0.0433 0.0152
C 0.0202 0.0252 -0.0329
C 0.0290 -0.0225 -0.1595
C -0.1046 -0.0301 -0.2097
C -0.1831 0.0136 -0.1077
O -0.3153 0.0262 -0.0988
O -0.1113 0.0477 0.0009
H 0.0256 -0.0569 0.2474
H 0.1458 -0.1589 0.1610
H 0.1995 -0.0393 0.2830
H 0.1206 -0.0474 -0.2100
H -0.1380 -0.0619 -0.3066
H -0.3367 0.0713 -0.0166

Bonds of each atom but hydrogen, with their lengths:
C1: S2 0.1765, H11 0.1086, H12 0.1087, H13 0.1088
S2: C1 0.1765, O3 0.1429, O4 0.1430, C5 0.1737
O3: S2 0.1429
O4: S2 0.1430
C5: S2 0.1737, C6 0.1356, O10 0.1376
C6: C5 0.1356, C7 0.1429, H14 0.1075
C7: C6 0.1429, C8 0.1359, H15 0.1073
C8: C7 0.1359, O9 0.1331, O10 0.1346
O9: C8 0.1331, H16 0.0962
O10: C5 0.1376, C8 0.1346

Double bonds: S2=O3, S2=O4
Aromatic bonds: C5:C6, C5:O10, C6:C7, C7:C8, C8:O10

SMILES: CS(=O)(=O)c1ccc(O)o1

17
C8H5FO3
O 0.2150 0.0614 -0.3513
C 0.2179 -0.0371 -0.2866
F 0.2911 -0.1429 -0.3192
C 0.1417 -0.0639 -0.1566
O 0.1512 -0.1653 -0.0944
O 0.0663 0.0424 -0.1273
C -0.0101 0.0327 -0.0099
C -0.1390 -0.0165 -0.0183
C -0.2160 -0.0208 0.0973
C -0.1635 0.0239 0.2181
C -0.0336 0.0731 0.2237
C 0.0446 0.0777 0.1089
H -0.1776 -0.0503 -0.1133
H -0.3170 -0.0588 0.0928
H -0.2238 0.0205 0.3076
H 0.0073 0.1079 0.3175
H 0.1456 0.1158 0.1106

Bonds of each atom but hydrogen, with their lengths:
O1: C2 0.1179
C2: O1 0.1179, F3 0.1327, C4 0.1531
F3: C2 0.1327
C4: C2 0.1531, O5 0.1193, O6 0.1336
O5: C4 0.1193
O6: C4 0.1336, C7 0.1404
C7: O6 0.1404, C8 0.1382, C12 0.1383
C8: C7 0.1382, C9 0.1390, H13 0.1080
C9: C8 0.1390, C10 0.1391, H14 0.1080
C10: C9 0.1391, C11 0.1390, H15 0.1080
C11: C10 0.1390, C12 0.1390, H16 0.1081
C12: C7 0.1383, C11 0.1390, H17 0.1080

Double bonds: O1=C2, C4=O5
Aromatic bonds: C7:C8, C7:C12, C8:C9, C9:C10, C10:C11, C11:C12

SMILES: O=C(F)C(=O)Oc1ccccc1

19
C6H8ClF3O
F 0.0751 0.2194 -0.2633
C 0.0550 0.2366 -0.1327
F -0.0707 0.2795 -0.1164
F 0.1359 0.3339 -0.0914
C 0.0751 0.1085 -0.0536
Cl 0.2453 0.0584 -0.0683
C -0.0197 -0.0010 -0.0989
C -0.0054 -0.1310 -0.0199
C -0.0145 -0.1088 0.1284
C -0.1038 -0.1870 0.2133
O -0.1384 -0.0536 0.1747
H 0.0588 0.1342 0.0509
H -0.1211 0.0370 -0.0860
H -0.0040 -0.0201 -0.2050
H 0.0898 -0.1789 -0.0427
H -0.0848 -0.1987 -0.0511
H 0.0726 -0.0647 0.1758
H -0.1646 -0.2644 0.1682
H -0.0808 -0.1994 0.3183

Bonds of each atom but hydrogen, with their lengths:
F1: C2 0.1333
C2: F1 0.1333, F3 0.1338, F4 0.1331, C5 0.1519
F3: C2 0.1338
F4: C2 0.1331
C5: C2 0.1519, Cl6 0.1780, C7 0.1518, H12 0.1088
Cl6: C5 0.1780
C7: C5 0.1518, C8 0.1528, H13 0.1091, H14 0.1089
C8: C7 0.1528, C9 0.1502, H15 0.1090, H16 0.1089
C9: C8 0.1502, C10 0.1459, O11 0.1433, H17 0.1085
C10: C9 0.1459, O11 0.1431, H18 0.1083, H19 0.1082
O11: C9 0.1433, C10 0.1431

SMILES: FC(F)(F)[C@H](Cl)CC[C@@H]1CO1

18
C7H9FSi
F -0.1701 -0.2512 0.1063
C -0.0403 -0.2430 0.1595
Si 0.0045 -0.0613 0.1851
C 0.0103 0.0291 0.0227
C 0.1223 0.1055 -0.0121
C 0.1272 0.1744 -0.1329
C 0.0201 0.1674 -0.2211
C -0.0918 0.0914 -0.1885
C -0.0967 0.0230 -0.0676
H 0.0270 -0.2925 0.0892
H -0.0394 -0.2993 0.2529
H 0.1380 -0.0555 0.2484
H -0.0962 -0.0033 0.2761
H 0.2065 0.1116 0.0556
H 0.2145 0.2331 -0.1580
H 0.0237 0.2209 -0.3150
H -0.1752 0.0856 -0.2570
H -0.1842 -0.0360 -0.0436

Bonds of each atom but hydrogen, with their lengths:
F1: C2 0.1405
C2: F1 0.1405, Si3 0.1889, H10 0.1092, H11 0.1091
Si3: C2 0.1889, C4 0.1860, H12 0.1479, H13 0.1476
C4: Si3 0.1860, C5 0.1400, C9 0.1401
C5: C4 0.1400, C6 0.1392, H14 0.1082
C6: C5 0.1392, C7 0.1389, H15 0.1082
C7: C6 0.1389, C8 0.1391, H16 0.1081
C8: C7 0.1391, C9 0.1390, H17 0.1081
C9: C4 0.1401, C8 0.1390, H18 0.1082

Aromatic bonds: C4:C5, C4:C9, C5:C6, C6:C7, C7:C8, C8:C9

SMILES: FC[SiH2]c1ccccc1

34
C15H18O
C -0.1105 -0.1458 0.3328
C 0.0106 -0.0949 0.3586
C 0.0749 -0.1089 0.4937
C 0.0917 -0.0260 0.2568
C 0.0493 0.0624 0.1653
C -0.0881 0.1129 0.1499
C -0.1110 0.2404 0.0725
C -0.1542 0.1100 0.0128
C -0.0824 0.0518 -0.1041
C -0.0534 -0.0851 -0.1080
C 0.0114 -0.1414 -0.2164
C 0.0492 -0.0615 -0.3245
O 0.1128 -0.1258 -0.4262
C 0.1503 -0.0475 -0.5376
C 0.0216 0.0747 -0.3227
C -0.0439 0.1297 -0.2121
H -0.1668 -0.1968 0.4098
H -0.1545 -0.1396 0.2344
H 0.1691 -0.1635 0.4855
H 0.0102 -0.1622 0.5630
H 0.0982 -0.0110 0.5356
H 0.1979 -0.0479 0.2595
H 0.1227 0.1023 0.0961
H -0.1541 0.0945 0.2334
H -0.1866 0.3085 0.1083
H -0.0234 0.2873 0.0299
H -0.2607 0.0901 0.0155
H -0.0809 -0.1476 -0.0241
H 0.0344 -0.2470 -0.2196
H 0.2205 0.0310 -0.5090
H 0.1986 -0.1154 -0.6072
H 0.0632 -0.0024 -0.5854
H 0.0496 0.1387 -0.4048
H -0.0651 0.2359 -0.2112

Bonds of each atom but hydrogen, with their lengths:
C1: C2 0.1339, H17 0.1082, H18 0.1080
C2: C1 0.1339, C3 0.1503, C4 0.1473
C3: C2 0.1503, H19 0.1092, H20 0.1088, H21 0.1090
C4: C2 0.1473, C5 0.1341, H22 0.1085
C5: C4 0.1341, C6 0.1472, H23 0.1085
C6: C5 0.1472, C7 0.1509, C8 0.1522, H24 0.1080
C7: C6 0.1509, C8 0.1498, H25 0.1079, H26 0.1081
C8: C6 0.1522, C7 0.1498, C9 0.1490, H27 0.1084
C9: C8 0.1490, C10 0.1400, C16 0.1386
C10: C9 0.1400, C11 0.1383, H28 0.1082
C11: C10 0.1383, C12 0.1396, H29 0.1081
C12: C11 0.1396, O13 0.1361, C15 0.1390
O13: C12 0.1361, C14 0.1412
C14: O13 0.1412, H30 0.1091, H31 0.1086, H32 0.1091
C15: C12 0.1390, C16 0.1398, H33 0.1078
C16: C9 0.1386, C15 0.1398, H34 0.1083

Double bonds: C1=C2, C4=C5
Aromatic bonds: C9:C10, C9:C16, C10:C11, C11:C12, C12:C15, C15:C16

SMILES: C=C(C)/C=C\[C@H]1C[C@H]1c1ccc(OC)cc1